# Calculated conformers (isolated molecules, atoms numbered as in the SMILES, hydrogens last, ±0.1 kcal/mol)

## C=COC(=O)CCO

conformer: shape, ΔE (kcal/mol)
1: C1-C2-O3-C4 -178°; C2-O3-C4-O5 2°; O3-C4-C6-C7 -172°; C4-C6-C7-O8 -64°; C6-C7-O8-H16 65°; hydrogen bond O8-H···O5 2.17 Å, 0.00
2: C1-C2-O3-C4 -177°; C2-O3-C4-O5 0°; O3-C4-C6-C7 55°; C4-C6-C7-O8 -76°; C6-C7-O8-H16 54°, 2.33
3: C1-C2-O3-C4 -178°; C2-O3-C4-O5 0°; O3-C4-C6-C7 -145°; C4-C6-C7-O8 70°; C6-C7-O8-H16 -162°, 2.45
4: C1-C2-O3-C4 180°; C2-O3-C4-O5 0°; O3-C4-C6-C7 -180°; C4-C6-C7-O8 -180°; C6-C7-O8-H16 180°, 2.47
5: C1-C2-O3-C4 -177°; C2-O3-C4-O5 0°; O3-C4-C6-C7 -178°; C4-C6-C7-O8 177°; C6-C7-O8-H16 73°, 3.12

## C=COC(=O)CN

1: C1-C2-O3-C4 179°; C2-O3-C4-O5 0°; O3-C4-C6-N7 -180°; C4-C6-N7-H13 58°, 0.00
2: C1-C2-O3-C4 178°; C2-O3-C4-O5 1°; O3-C4-C6-N7 -164°; C4-C6-N7-H13 -38°, 1.31
3: C1-C2-O3-C4 179°; C2-O3-C4-O5 -1°; O3-C4-C6-N7 -36°; C4-C6-N7-H13 -62°, 1.76
4: C1-C2-O3-C4 177°; C2-O3-C4-O5 -3°; O3-C4-C6-N7 -42°; C4-C6-N7-H13 180°, 2.69

## C=COC(=O)COc1ccccc1

1: C1-C2-O3-C4 -178°; C2-O3-C4-O5 -2°; O3-C4-C6-O7 -22°; C4-C6-O7-C8 -69°; C6-O7-C8-C9 178°, 0.00
2: C1-C2-O3-C4 178°; C2-O3-C4-O5 -2°; O3-C4-C6-O7 -23°; C4-C6-O7-C8 -69°; C6-O7-C8-C9 178°, 0.01
3: C1-C2-O3-C4 -179°; C2-O3-C4-O5 0°; O3-C4-C6-O7 175°; C4-C6-O7-C8 -75°; C6-O7-C8-C9 -178°, 0.14
4: C1-C2-O3-C4 -179°; C2-O3-C4-O5 0°; O3-C4-C6-O7 179°; C4-C6-O7-C8 179°; C6-O7-C8-C9 -180°, 0.81

## C=COC(=O)CS

1: C1-C2-O3-C4 -179°; C2-O3-C4-O5 -2°; O3-C4-C6-S7 -73°; C4-C6-S7-H13 66°, 0.00
2: C1-C2-O3-C4 -179°; C2-O3-C4-O5 -1°; O3-C4-C6-S7 154°; C4-C6-S7-H13 40°, 0.16
3: C1-C2-O3-C4 -180°; C2-O3-C4-O5 0°; O3-C4-C6-S7 179°; C4-C6-S7-H13 179°, 1.22
4: C1-C2-O3-C4 178°; C2-O3-C4-O5 -3°; O3-C4-C6-S7 -55°; C4-C6-S7-H13 -150°, 1.94
5: C1-C2-O3-C4 -10°; C2-O3-C4-O5 -3°; O3-C4-C6-S7 -75°; C4-C6-S7-H13 68°, 3.07

## C=COC(=O)C[N+](=O)[O-]

1: C1-C2-O3-C4 180°; C2-O3-C4-O5 0°; O3-C4-C6-N7 -179°; C4-C6-N7-O8 -91°, 0.00
2: C1-C2-O3-C4 -180°; C2-O3-C4-O5 0°; O3-C4-C6-N7 5°; C4-C6-N7-O8 87°, 0.16
3: C1-C2-O3-C4 -1°; C2-O3-C4-O5 -1°; O3-C4-C6-N7 179°; C4-C6-N7-O8 90°, 2.72
4: C1-C2-O3-C4 1°; C2-O3-C4-O5 0°; O3-C4-C6-N7 -9°; C4-C6-N7-O8 95°, 2.93

## C=COC(=O)Cc1ccc(OC)cc1

1: C1-C2-O3-C4 180°; C2-O3-C4-O5 -3°; O3-C4-C6-C7 -81°; C4-C6-C7-C8 -90°; C9-C10-O11-C12 1°, 0.00
2: C1-C2-O3-C4 -179°; C2-O3-C4-O5 -2°; O3-C4-C6-C7 -82°; C4-C6-C7-C8 -77°; C9-C10-O11-C12 0°, 0.02
3: C1-C2-O3-C4 180°; C2-O3-C4-O5 -2°; O3-C4-C6-C7 -84°; C4-C6-C7-C8 -73°; C9-C10-O11-C12 179°, 0.02
4: C1-C2-O3-C4 -175°; C2-O3-C4-O5 -2°; O3-C4-C6-C7 -77°; C4-C6-C7-C8 104°; C9-C10-O11-C12 -180°, 0.07
5: C1-C2-O3-C4 179°; C2-O3-C4-O5 0°; O3-C4-C6-C7 -173°; C4-C6-C7-C8 97°; C9-C10-O11-C12 -179°, 0.61